Computed bond strengths of NC=CC=CC=CCl (gas phase, 298.15 K, ±1.9 kJ/mol)

bond,radicals formed,bond dissociation enthalpy (kJ/mol)
C-C,[CH]=CN + [CH]=CC=CCl,507
C-C,[CH]=CC=CN + [CH]=CCl,502
C-H,NC=CC=CC=[C]Cl + hydrogen atom ([H]),459
C-H,N[C]=CC=CC=CCl + hydrogen atom ([H]),450
C-N,amino radical ([NH2]) + [CH]=CC=CC=CCl,438
C-H,NC=CC=[C]C=CCl + hydrogen atom ([H]),433
C-H,NC=C[C]=CC=CCl + hydrogen atom ([H]),425
C-H,NC=[C]C=CC=CCl + hydrogen atom ([H]),421
C-H,NC=CC=C[C]=CCl + hydrogen atom ([H]),408
C-Cl,[CH]=CC=CC=CN + chlorine atom ([Cl]),404
N-H,[NH]C=CC=CC=CCl + hydrogen atom ([H]),327